## Conformers (calculated, isolated molecules, atoms numbered as in the SMILES, hydrogens last, machine-learned potential, ±0.1 kcal/mol)

### C#Cc1nnn(C(=C)[C@@H](C)SC)n1

| conformer | shape | energy above the lowest (kcal/mol) |
| --- | --- | --- |
| 1 | N5-N6-C7-C8 -29°; N6-C7-C9-C10 167°; C7-C9-S11-C12 -65° | 0.00 |
| 2 | N5-N6-C7-C8 159°; N6-C7-C9-C10 164°; C7-C9-S11-C12 -68° | 0.02 |
| 3 | N5-N6-C7-C8 166°; N6-C7-C9-C10 165°; C7-C9-S11-C12 130° | 0.68 |
| 4 | N5-N6-C7-C8 43°; N6-C7-C9-C10 -70°; C7-C9-S11-C12 58° | 1.07 |
| 5 | N5-N6-C7-C8 -157°; N6-C7-C9-C10 -66°; C7-C9-S11-C12 63° | 1.41 |

### CSCC(=N)OCNC(C)=O

| conformer | shape | energy above the lowest (kcal/mol) |
| --- | --- | --- |
| 1 | C1-S2-C3-C4 72°; S2-C3-C4-N5 16°; C3-C4-O6-C7 179°; C4-O6-C7-N8 68°; O6-C7-N8-C9 92° | 0.00 |
| 2 | C1-S2-C3-C4 71°; S2-C3-C4-N5 18°; C3-C4-O6-C7 -180°; C4-O6-C7-N8 -70°; O6-C7-N8-C9 -73° | 1.65 |
| 3 | C1-S2-C3-C4 -178°; S2-C3-C4-N5 1°; C3-C4-O6-C7 178°; C4-O6-C7-N8 69°; O6-C7-N8-C9 91° | 2.54 |
| 4 | C1-S2-C3-C4 -72°; S2-C3-C4-N5 -16°; C3-C4-O6-C7 175°; C4-O6-C7-N8 -179°; O6-C7-N8-C9 85° | 3.20 |
| 5 | C1-S2-C3-C4 70°; S2-C3-C4-N5 19°; C3-C4-O6-C7 -178°; C4-O6-C7-N8 -174°; O6-C7-N8-C9 76° | 3.86 |